Vibrations (calculated, isolated molecules, harmonic):

C=C[C@H]1[C@H](/C=N\O)[C@H]1S(=O)(=O)N(C=C)c1cc(CCO)[nH]n1, C13H18N4O4S:

Frequencies (harmonic, cm-1): 20, 26, 29, 33, 42, 51, 72, 92, 105, 131, 141, 153, 167, 174, 194, 202, 227, 270, 272, 283, 312, 331, 344, 358, 367, 389, 407, 425, 458, 480, 516, 552, 568, 581, 614, 642, 677, 683, 697, 724, 726, 744, 767, 814, 855, 862, 872, 910, 911, 917, 930, 935, 952, 987, 995, 1012, 1018, 1027, 1034, 1046, 1061, 1086, 1090, 1117, 1137, 1151, 1179, 1190, 1195, 1208, 1230, 1250, 1260, 1274, 1320, 1324, 1336, 1339, 1344, 1366, 1373, 1390, 1415, 1416, 1440, 1442, 1445, 1474, 1485, 1495, 1516, 1518, 1613, 1683, 1689, 1712, 3029, 3049, 3094, 3117, 3146, 3150, 3167, 3171, 3182, 3198, 3212, 3229, 3241, 3270, 3276, 3637, 3843, 3849
Zero-point energy: 828.7 kJ/mol
Entropy at 298.15 K (vibrations below 60 cm^-1 counted as 60): 663.5 J/(mol K)
Rotational constants (GHz): 0.430, 0.139, 0.125

COc1ccc(C[C@H](O)[C@H](O)B(O)O)cc1, C10H15BO5:

Frequencies (harmonic, cm-1): 30, 38, 55, 87, 102, 109, 134, 162, 214, 243, 259, 272, 279, 312, 340, 361, 378, 419, 428, 435, 471, 472, 530, 534, 577, 590, 645, 651, 673, 728, 774, 814, 826, 836, 859, 908, 952, 962, 976, 1017, 1032, 1053, 1061, 1076, 1083, 1116, 1128, 1177, 1183, 1196, 1213, 1218, 1236, 1244, 1285, 1306, 1315, 1337, 1345, 1359, 1396, 1427, 1454, 1456, 1463, 1480, 1487, 1506, 1518, 1555, 1630, 1666, 2982, 3018, 3021, 3025, 3088, 3098, 3157, 3170, 3178, 3204, 3222, 3811, 3817, 3839, 3858
Zero-point energy: 663.6 kJ/mol
Entropy at 298.15 K (vibrations below 60 cm^-1 counted as 60): 532.7 J/(mol K)
Rotational constants (GHz): 0.968, 0.330, 0.293

COc1ccc(C[C@H](O)[C@@H](O)B(O)O)cc1, C10H15BO5:

Frequencies (harmonic, cm-1): 26, 35, 45, 54, 88, 96, 126, 173, 227, 248, 259, 278, 313, 342, 349, 353, 376, 425, 444, 466, 475, 512, 523, 543, 562, 588, 647, 659, 699, 733, 768, 826, 833, 842, 858, 882, 953, 978, 1019, 1022, 1031, 1047, 1079, 1083, 1091, 1118, 1128, 1171, 1183, 1196, 1212, 1230, 1240, 1254, 1290, 1308, 1333, 1335, 1349, 1352, 1386, 1431, 1450, 1454, 1461, 1480, 1486, 1507, 1518, 1556, 1627, 1665, 2984, 3000, 3022, 3054, 3090, 3116, 3159, 3170, 3177, 3206, 3219, 3786, 3802, 3809, 3852
Zero-point energy: 664.8 kJ/mol
Entropy at 298.15 K (vibrations below 60 cm^-1 counted as 60): 536.9 J/(mol K)
Rotational constants (GHz): 1.312, 0.202, 0.192